## Acidities, calculated (isolated molecules, 298.15 K, ±2 kJ/mol)

### CSCC(N)=S

ion formed: atom, deprotonation enthalpy (kJ/mol)
CSCC([NH-])=S: N, 1438

### CN(C)c1nc(C(=O)O)cs1

CN(C)c1nc(C(=O)[O-])cs1: O, 1441

### NCC1CCCCC1C(N)=O

[NH-]C(=O)C1CCCCC1CN: N, 1494
NCC1CCCC[C-]1C(N)=O: C, 1560